Computed tautomeric equilibria (isolated molecules, 298.15 K, ±0.5 kcal/mol):

tautomer A              tautomer B           ΔH (A to B) (kcal/mol)  ΔG (A to B) (kcal/mol)  B at equilibrium (%)
CS(=O)(=O)C1=CC=CCC1=O  CS(=O)(=O)c1ccccc1O  -23.4                   -22.3                   >99